## Calculated heats of reaction (isolated molecules, 298.15 K, from a machine-learned potential, ±0.03 eV)

{"reaction": "CC(O)C=Cc1cccs1 → C=CC=Cc1cccs1 + water, O", "type": "reverse of the addition of water to the C=C bond", "heat_of_reaction_ev": 0.326, "gibbs_energy_of_reaction_ev": -0.152}
{"reaction": "CCCOC(=O)CO + carbon dioxide, O=C=O → CCCOC(=O)C(O)C(=O)O", "type": "reverse of the loss of carbon dioxide", "heat_of_reaction_ev": 0.347, "gibbs_energy_of_reaction_ev": 0.849}
{"reaction": "CC#CC(Cl)C([SiH3])CO + hydrogen chloride, Cl → CC#CCC([SiH3])CO + chlorine, ClCl", "type": "reverse of the chlorination of a saturated carbon", "heat_of_reaction_ev": 1.201, "gibbs_energy_of_reaction_ev": 1.169}
{"reaction": "C#CCC1OOCCC1O → C#CCC1C=CCOO1 + water, O", "type": "reverse of the addition of water to the C=C bond", "heat_of_reaction_ev": 0.504, "gibbs_energy_of_reaction_ev": -0.004}
{"reaction": "CN(C)C1CCCC(Cl)(Br)C1 + hydrogen chloride, Cl → CN(C)C1CCCC(Br)C1 + chlorine, ClCl", "type": "reverse of the chlorination of a saturated carbon", "heat_of_reaction_ev": 1.229, "gibbs_energy_of_reaction_ev": 1.198}
{"reaction": "CN=C(CN(C)C)c1nnn(C)n1 + water, O → CN(C)CC(=O)c1nnn(C)n1 + methylamine, CN", "type": "reverse of the imine formation with methylamine", "heat_of_reaction_ev": 0.175, "gibbs_energy_of_reaction_ev": 0.115}
{"reaction": "COC(=O)c1cccc(C(C)(O)O)c1 → COC(=O)c1cccc(C(C)=O)c1 + water, O", "type": "reverse of the hydration of the carbonyl group", "heat_of_reaction_ev": 0.129, "gibbs_energy_of_reaction_ev": -0.384}
{"reaction": "C=CCOC(Br)C(Br)B(O)O → C=CCOC=CB(O)O + bromine, BrBr", "type": "reverse of the addition of bromine to the C=C bond", "heat_of_reaction_ev": 1.102, "gibbs_energy_of_reaction_ev": 0.629}